Electron affinities of radicals (calculated, isolated molecules, 298.15 K, machine-learned potential, ±2 kJ/mol):

radical            anion               electron affinity (kJ/mol)
[C]#CCNC(=O)OCCN   [C-]#CCNC(=O)OCCN   328.6
C#CC[N]C(=O)OCCN   C#CC[N-]C(=O)OCCN   290.7
C#CCNC(=O)OCC[NH]  C#CCNC(=O)OCC[NH-]  100.9